Reaction thermochemistry (computed, isolated molecules, 298.15 K, ±0.4 kcal/mol)

reaction: type | ΔH (kcal/mol) | Gibbs energy of reaction (kcal/mol)
C=CC(C)O + C = C=CCO + CC: exchange of groups with methane | 7.0 | 6.0
C=CC(C)O + Br = CC(O)CCBr: addition of hydrogen bromide to the C=C bond | -18.1 | -7.5
C=CC(C)O + Cl = CC(O)CCCl: addition of hydrogen chloride to the C=C bond | -15.9 | -5.4
C=CC(C)O + [H][H] = CCC(C)O: hydrogenation of the C=C bond | -30.6 | -21.9